## Tautomeric equilibria, computed (isolated molecules, 298.15 K, ±0.4 kcal/mol)

tautomer A: tautomer B; ΔH (A to B) (kcal/mol); ΔG (A to B) (kcal/mol)
C[Si](C)(C)C(O)CCC(=O)O: C[Si](C)(C)C(O)CC=C(O)O; 22.0; 22.6
C#CCC=CCC(C)=O: C#CCCC=CC(=C)O; 7.8; 8.4
C#CCC=CCC(C)=O: C#CCCC=CC(C)=O; -2.7; -2.4
C#CCC=CCC(C)=O: C#CCC=CC=C(C)O; 4.9; 5.5
C#CCC=CCC(C)=O: C#CCC=CCC(=C)O; 11.3; 12.0
C#CCC=CC[N+](=O)[O-]: C#CCC=CC=[N+]([O-])O; 6.4; 6.8